Calculated proton affinities of COC=CCNC(C)=O (isolated molecules, 298.15 K, ±0.02 eV)

ion formed: atom | proton affinity (eV)
- COC=CCNC(C)=[OH+]: O | 9.767